**Reaction energies, calculated (gas phase, 298.15 K, from a machine-learned potential, ±1.1 kcal/mol)**

reaction	heat of reaction (kcal/mol)	ΔG (kcal/mol)
CCOc1cc(C(=O)C2CCC3NCCC3C2)cnn1 + chlorine, ClCl -> CCOc1nncc(C(=O)C2CCC3NCCC3C2)c1Cl + hydrogen chloride, Cl	-23.7	-22.8
CCOc1cc(C(=O)C2CCC3NCCC3C2)cnn1 + hydrogen, [H][H] -> CCOc1cc(C(O)C2CCC3NCCC3C2)cnn1	-14.3	-5.7
CCOc1cc(C(=O)C2CCC3NCCC3C2)cnn1 + chlorine, ClCl -> CCOc1cc(C(=O)C2CC(Cl)C3NCCC3C2)cnn1 + hydrogen chloride, Cl	-32.6	-31.5
CCOc1cc(C(=O)C2CCC3NCCC3C2)cnn1 + nitric acid, O[N+](=O)[O-] -> CCOc1cc(C(=O)C2CCC3NCCC3C2)c([N+](=O)[O-])nn1 + water, O	-22.2	-20.8
CCOc1cc(C(=O)C2CCC3NCCC3C2)cnn1 + water, O -> CCOc1cc(C(O)(O)C2CCC3NCCC3C2)cnn1	-4.7	6.7
CCOc1cc(C(=O)C2CCC3NCCC3C2)cnn1 + methane, C -> ethane, CC + COc1cc(C(=O)C2CCC3NCCC3C2)cnn1	6.0	5.0
CCOc1cc(C(=O)C2CCC3NCCC3C2)cnn1 + hydroxylamine, NO -> CCOc1cc(C(=NO)C2CCC3NCCC3C2)cnn1 + water, O	-9.4	-8.0
CCOc1cc(C(=O)C2CCC3NCCC3C2)cnn1 + methanol, CO -> CCOc1cc(C(O)(OC)C2CCC3NCCC3C2)cnn1	-9.2	4.4